**Computed tautomeric equilibria (gas phase, 298.15 K, ±0.02 eV)**

tautomer A: tautomer B, ΔH (A to B) (eV), ΔG (A to B) (eV)
CC(=O)OCNC(O)C(=N)F: CC(=O)OCNC(=O)C(N)F, -0.834, -0.867
C=C(O)OCNC(=O)C(N)F: CC(=O)OCNC(=O)C(N)F, -1.145, -1.203
C=C(O)OCN=C(O)C(N)F: CC(=O)OCNC(=O)C(N)F, -1.817, -1.865
C=C(O)OCNC(O)=C(N)F: CC(=O)OCNC(=O)C(N)F, -2.313, -2.358
CC(=O)OCNC(O)=C(N)N: CC(=O)OCNC(=O)C(N)N, -0.998, -1.008
CC(=O)OCN=C(O)C(N)N: CC(=O)OCNC(=O)C(N)N, -0.613, -0.621
C=C(O)OCNC(O)=C(N)N: CC(=O)OCNC(=O)C(N)N, -2.171, -2.237
C=C(O)OCN=C(O)C(N)N: CC(=O)OCNC(=O)C(N)N, -1.728, -1.776
CC(=O)OCN=C(O)C(N)N(C)C: CC(=O)OCNC(=O)C(N)N(C)C, -0.618, -0.611
CC(=O)OCNC(O)C(=N)N(C)C: CC(=O)OCNC(=O)C(N)N(C)C, -0.642, -0.635
C=C(O)OCNC(=O)C(N)N(C)C: CC(=O)OCNC(=O)C(N)N(C)C, -1.092, -1.151
C=C(O)OCNC(O)=C(N)N(C)C: CC(=O)OCNC(=O)C(N)N(C)C, -2.068, -2.091
CC(=O)OCNC(O)C(=N)OC(F)(F)F: CC(=O)OCNC(=O)C(N)OC(F)(F)F, -0.748, -0.821
C=C(O)OCNC(=O)C(N)OC(F)(F)F: CC(=O)OCNC(=O)C(N)OC(F)(F)F, -1.144, -1.202
C=C(O)OCNC(O)C(=N)OC(F)(F)F: CC(=O)OCNC(=O)C(N)OC(F)(F)F, -2.055, -2.118
C=C(O)OCN=C(O)C(N)OC(F)(F)F: CC(=O)OCNC(=O)C(N)OC(F)(F)F, -1.822, -1.852
C=C(O)OCNC(=O)C(N)S: CC(=O)OCNC(=O)C(N)S, -1.252, -1.272
C=C(O)OCNC(O)=C(N)S: CC(=O)OCNC(=O)C(N)S, -2.029, -2.060
CC(=O)OCNC(O)=C(N)S: CC(=O)OCNC(=O)C(N)S, -0.802, -0.806
C=C(O)OCNC(O)C(N)=S: CC(=O)OCNC(=O)C(N)S, -1.495, -1.535
C=C(O)OCNC(=O)C(N)S(C)(=O)=O: CC(=O)OCNC(=O)C(N)S(C)(=O)=O, -1.151, -1.182
CC(=O)OCN=C(O)C(N)S(C)(=O)=O: CC(=O)OCNC(=O)C(N)S(C)(=O)=O, -0.650, -0.671
C=C(O)OCNC(O)=C(N)S(C)(=O)=O: CC(=O)OCNC(=O)C(N)S(C)(=O)=O, -1.691, -1.738
CC(=O)OCNC(O)C(=N)S(C)(=O)=O: CC(=O)OCNC(=O)C(N)S(C)(=O)=O, -1.134, -1.151